Bond strengths, calculated (isolated molecules, 298.15 K, some bonds left out, ±2 kJ/mol)

CCC1CN(C(C)(C)C)CCO1

bond: radicals formed | bond dissociation enthalpy (kJ/mol)
- C-H: [CH2]CC1CN(C(C)(C)C)CCO1 + [H] | 424
- C-H: [CH2]C(C)(C)N1CCOC(CC)C1 + [H] | 424
- C-H: C[CH]C1CN(C(C)(C)C)CCO1 + [H] | 418
- C-H: CCC1CN(C(C)(C)C)C[CH]O1 + [H] | 406
- C-H: CC[C]1CN(C(C)(C)C)CCO1 + [H] | 402
- C-H: CCC1CN(C(C)(C)C)[CH]CO1 + [H] | 385
- C-H: CCC1[CH]N(C(C)(C)C)CCO1 + [H] | 385
- C-C: [CH3] + [CH2]C1CN(C(C)(C)C)CCO1 | 379
- C-C: [CH2]C + CC(C)(C)N1C[CH]OCC1 | 372
- C-C: CCC1CN([C](C)C)CCO1 + [CH3] | 339
- C-N: CCC1C[N]CCO1 + C[C](C)C | 317

CN1CCN(C2CC2)CC1

- C-H: CN1CCN(C2[CH]C2)CC1 + [H] | 458
- C-H: CN1CCN([C]2CC2)CC1 + [H] | 417
- C-H: CN1C[CH]N(C2CC2)CC1 + [H] | 392
- C-H: CN1[CH]CN(C2CC2)CC1 + [H] | 390
- C-H: [CH2]N1CCN(C2CC2)CC1 + [H] | 389
- C-N: CN1CC[N]CC1 + [CH]1CC1 | 386
- C-N: [CH3] + C1CN(C2CC2)CC[N]1 | 339

FCNc1ccccc1

- C-H: FCNc1cc[c]cc1 + [H] | 475
- C-H: FCNc1[c]cccc1 + [H] | 472
- C-H: FCNc1c[c]ccc1 + [H] | 471
- C-F: [F] + [CH2]Nc1ccccc1 | 457
- C-N: [NH]CF + [c]1ccccc1 | 426
- C-H: F[CH]Nc1ccccc1 + [H] | 412
- N-H: FC[N]c1ccccc1 + [H] | 385
- C-N: [CH2]F + [NH]c1ccccc1 | 337

O=S(=O)(Nc1cnnnc1B(O)O)C1CCCCC1

- B-O: O=S(=O)(Nc1cnnnc1[B]O)C1CCCCC1 + [OH] | 645
- C-B: O=S(=O)(Nc1[c]nnnc1)C1CCCCC1 + O[B]O | 495
- O-H: [O]B(O)c1nnncc1NS(=O)(=O)C1CCCCC1 + [H] | 493
- C-H: O=S(=O)(Nc1[c]nnnc1B(O)O)C1CCCCC1 + [H] | 447
- C-N: [NH]S(=O)(=O)C1CCCCC1 + OB(O)c1[c]cnnn1 | 443
- N-H: O=S(=O)([N]c1cnnnc1B(O)O)C1CCCCC1 + [H] | 423
- C-H: O=S(=O)(Nc1cnnnc1B(O)O)C1[CH]CCCC1 + [H] | 417
- C-H: O=S(=O)(Nc1cnnnc1B(O)O)C1CC[CH]CC1 + [H] | 416
- C-H: O=S(=O)(Nc1cnnnc1B(O)O)C1C[CH]CCC1 + [H] | 416
- C-H: O=S(=O)(Nc1cnnnc1B(O)O)[C]1CCCCC1 + [H] | 403
- C-S: O=[S](=O)Nc1cnnnc1B(O)O + [CH]1CCCCC1 | 327
- N-S: O=[S](=O)C1CCCCC1 + [NH]c1cnnnc1B(O)O | 281

C=C(C)COOC(C)=O

- C-H: [CH]=C(C)COOC(C)=O + [H] | 470
- C-C: C=[C]COOC(C)=O + [CH3] | 427
- C-H: [CH2]C(=O)OOCC(=C)C + [H] | 414
- C-H: [CH2]C(=C)COOC(C)=O + [H] | 376
- C-O: C=C(C)CO[O] + C[C]=O | 330
- C-O: [CH2]C(=C)C + CC(=O)O[O] | 266
- O-O: C=C(C)C[O] + CC([O])=O | 156

CC(=O)OC1CCC(N(C)C)C(Cl)C1

- C-O: C[C]=O + CN(C)C1CCC([O])CC1Cl | 422
- C-H: CC(=O)OC1[CH]CC(N(C)C)C(Cl)C1 + [H] | 421
- C-H: CC(=O)OC1[CH]C(Cl)C(N(C)C)CC1 + [H] | 418
- C-H: CC(=O)O[C]1CCC(N(C)C)C(Cl)C1 + [H] | 418
- C-H: CC(=O)OC1C[CH]C(N(C)C)C(Cl)C1 + [H] | 415
- C-H: [CH2]C(=O)OC1CCC(N(C)C)C(Cl)C1 + [H] | 414
- C-H: CC(=O)OC1CCC(N(C)C)[C](Cl)C1 + [H] | 398
- C-C: [CH3] + CN(C)C1CCC(O[C]=O)CC1Cl | 394
- C-H: [CH2]N(C)C1CCC(OC(C)=O)CC1Cl + [H] | 389
- C-O: CC([O])=O + CN(C)C1CC[CH]CC1Cl | 379
- C-H: CC(=O)OC1CC[C](N(C)C)C(Cl)C1 + [H] | 364
- C-Cl: CC(=O)OC1C[CH]C(N(C)C)CC1 + [Cl] | 351
- C-N: CC(=O)OC1CC[CH]C(Cl)C1 + C[N]C | 326
- C-N: C[N]C1CCC(OC(C)=O)CC1Cl + [CH3] | 317